One bond to hydrogen stretched or pressed: computed positions (Å) and forces (kcal/mol/Å, ±0.2); atoms in the order of the SMILES, hydrogens last

molecule         bond    relaxed length (Å)  length (Å)  force on H, away from its neighbour (kcal/mol/Å)  energy above the relaxed shape (kcal/mol)
C#C/C=C(/O)CC#N  C6–H12  1.088               1.306       -93.1                                             12.4

C#C/C=C(/O)CC#N

C1: at (-1.180, 2.594, -0.357); force (-0.1, 0.0, -0.4)
C2: at (-0.815, 1.507, -0.738); force (-0.2, 0.5, -0.4)
C3: at (-0.390, 0.237, -1.210); force (-0.2, 0.2, -0.8)
C4: at (0.041, -0.741, -0.398); force (-1.3, 4.4, 1.7)
O5: at (0.460, -1.955, -0.825); force (-0.1, 0.2, 1.4)
C6: at (0.103, -0.635, 1.094); force (-30.1, 68.8, 25.0)
C7: at (1.479, -0.722, 1.589); force (-6.3, 3.7, -0.8)
N8: at (2.563, -0.782, 1.984); force (2.3, -0.4, 0.7)
H9: at (-1.498, 3.550, -0.024); force (0.1, -0.1, 0.0)
H10: at (-0.420, 0.062, -2.279); force (0.0, 0.2, 0.2)
H11: at (0.463, -1.978, -1.785); force (-0.1, 0.1, -0.3)
H12: at (-0.418, 0.500, 1.475); force (37.3, -80.8, -27.5)
H13: at (-0.473, -1.449, 1.536); force (-1.4, 3.3, 1.2)